**Reaction enthalpies from bond strengths (calculated, gas phase, 298.15 K, bond dissociation enthalpies in kcal/mol, ±0.5 kcal/mol)**

CC(C)CCO + ClCl -> CC(CCl)CCO + Cl; broken C-H in CC(C)CCO 101.3, Cl-Cl in ClCl 57.8; formed C-Cl in CC(CCl)CCO 86.0, H-Cl in Cl 103.0; ΔH 159.1 - 189.0 = -29.9 kcal/mol

COCC(=O)N(C)CC#N + N -> CON + CC(=O)N(C)CC#N; broken O-C in COCC(=O)N(C)CC#N 80.7, N-H in N 107.2; formed O-N in CON 55.3, C-H in CC(=O)N(C)CC#N 99.2; ΔH 187.9 - 154.5 = 33.4 kcal/mol

N#Cc1cccc(NCO)c1 + F -> OCNc1cccc(F)c1 + C#N; broken C-C in N#Cc1cccc(NCO)c1 133.7, F-H in F 136.3; formed C-F in OCNc1cccc(F)c1 126.6, C-H in C#N 126.3; ΔH 270.0 - 252.9 = 17.1 kcal/mol